## Calculated conformers (isolated molecules, atoms numbered as in the SMILES, hydrogens last, machine-learned potential, ±0.1 kcal/mol)

### C1CC[C@H]2OCC[C@H]3OCCC[C@@]23OC1

conformer: shape | relative energy (kcal/mol)
- 1: C3 on C4 equatorial; O9 on C8 equatorial; C12 on C13 axial; O14 on C13 equatorial; C7 on C8 axial; O14 on C13 axial; C4 on C13 equatorial | 0.00
- 2: C3 on C4 equatorial; O9 on C8 equatorial; C12 on C13 axial; O14 on C13 equatorial; C7 on C8 axial; O14 on C13 axial; C4 on C13 equatorial | 0.17
- 3: differs in other angles | 3.00
- 4: differs in other angles | 3.70
- 5: differs in other angles | 5.14

### C1CC[C@H]2OCC[C@@H]3OCCC[C@]23OC1

- 1: C3 on C4 axial; O9 on C8 equatorial; C12 on C13 axial; O14 on C13 equatorial; C7 on C8 axial; O14 on C13 axial; C4 on C13 equatorial | 0.00
- 2: C3 on C4 equatorial; O9 on C8 axial; C12 on C13 equatorial; O14 on C13 axial; C7 on C8 equatorial; O14 on C13 equatorial; C4 on C13 axial | 0.95
- 3: differs in other angles | 5.10
- 4: differs in other angles | 7.66

### C1CC[C@H]2OCC[C@@H]3OCCC[C@@]23OC1

conformer: shape; relative energy (kcal/mol)
- 1: differs in other angles; 0.00
- 2: differs in other angles; 4.36

### C[S@](=O)C#CC[SiH3]

- 1: differs in other angles; 0.00
- 2: differs in other angles; 0.03
- 3: differs in other angles; 0.16

### CSC[C@H](OC(C)=O)c1ccc(C#N)cc1

conformer: shape | relative energy (kcal/mol)
- 1: C1-S2-C3-C4 -68°; S2-C3-C4-O5 -58°; C3-C4-O5-C6 106°; C4-O5-C6-C7 -173°; C3-C4-C9-C10 -92° | 0.00
- 2: C1-S2-C3-C4 -89°; S2-C3-C4-O5 -175°; C3-C4-O5-C6 161°; C4-O5-C6-C7 178°; C3-C4-C9-C10 71° | 0.44
- 3: C1-S2-C3-C4 -91°; S2-C3-C4-O5 -178°; C3-C4-O5-C6 83°; C4-O5-C6-C7 178°; C3-C4-C9-C10 -101° | 0.61
- 4: C1-S2-C3-C4 92°; S2-C3-C4-O5 61°; C3-C4-O5-C6 80°; C4-O5-C6-C7 -179°; C3-C4-C9-C10 -81° | 1.02
- 5: C1-S2-C3-C4 -81°; S2-C3-C4-O5 62°; C3-C4-O5-C6 79°; C4-O5-C6-C7 -180°; C3-C4-C9-C10 96° | 1.61

### CCc1csc(C(C)=O)n1

- 1: C1-C2-C3-C4 -115°; S5-C6-C7-C8 -180° | 0.00
- 2: C1-C2-C3-C4 -115°; S5-C6-C7-C8 4° | 4.98